Calculated reaction enthalpies from bond strengths (isolated molecules, 298.15 K, bond dissociation enthalpies in kJ/mol, ±2 kJ/mol)

FC(F)(F)c1ccncn1 + CCl (chloromethane) -> Cc1cc(C(F)(F)F)ncn1 + Cl (hydrogen chloride)
Broken: C-H in FC(F)(F)c1ccncn1 450, C-Cl in CCl (chloromethane) 350
Formed: C-C in Cc1cc(C(F)(F)F)ncn1 424, H-Cl in Cl (hydrogen chloride) 431
ΔH = 800 - 855 = -55 kJ/mol